Calculated geometry (isolated molecules, Å, at the energy minimum):

21
C7H11NO2
O -0.113 -0.429 4.001
O -0.164 -1.581 2.083
H -1.392 0.035 -3.611
H 0.150 1.361 -2.185
H 1.950 0.592 -0.869
C 0.530 0.738 2.060
H 0.939 -0.792 -3.179
C -1.167 -0.348 -2.628
C -0.244 0.450 -1.753
N 1.941 0.686 0.146
C 0.051 -0.553 2.670
H 1.468 1.012 2.540
H -0.203 1.508 2.304
H -1.179 1.310 -0.024
C -0.499 0.489 -0.274
C 0.743 0.635 0.573
H -0.403 -1.293 4.320
C 0.229 -0.840 -2.368
H 0.349 -1.682 -1.702
H -1.003 -0.429 0.038
H -1.981 -0.867 -2.144

Structure: N=C(CC(=O)O)CC1CC1

45
C18H23ClN2S
C -2.974 -0.113 -2.303
C 1.611 -0.019 -1.566
H 2.890 1.585 3.308
H 3.303 -1.138 -2.325
C -1.670 -0.826 -0.334
S 3.406 -1.478 0.011
H 1.791 1.758 -0.364
C 2.214 0.735 3.216
H -1.295 1.452 1.017
H 0.147 1.177 -0.548
H -4.234 -0.550 -5.827
C -1.358 0.633 1.737
N -2.667 -0.935 -4.546
N -4.656 0.243 -3.978
C 0.409 -1.076 1.075
C -3.864 -0.424 -4.819
C -4.204 0.384 -2.748
H 0.635 -1.800 0.293
H -1.414 -1.742 -0.862
H -2.801 0.946 -0.415
H 4.032 -0.476 2.935
H 3.739 0.350 -1.488
Cl -5.233 1.234 -1.648
H -0.303 -0.002 3.495
C 1.075 1.058 2.210
H 1.499 0.557 -2.488
H -0.571 1.726 3.435
C -2.238 -0.760 -3.297
C -1.095 -0.711 1.048
H 2.540 -1.410 2.925
H -2.369 0.654 2.146
C 3.056 -0.502 -1.478
C -2.477 0.055 -0.936
C 2.813 -0.212 1.146
C 1.174 0.853 -0.384
H 0.621 -1.584 2.016
H 3.384 0.693 0.904
C -0.316 0.861 2.822
H -1.596 -1.486 1.640
C 1.327 0.147 0.968
H 1.156 2.099 1.887
H 0.951 -0.885 -1.656
H 1.820 0.529 4.211
C 2.986 -0.460 2.632
H -1.248 -1.137 -3.068

Structure: Clc1ncncc1/C=C/[C@@H]1CC[C@H]2CC[C@H]3SCCC[C@]23C1